Deprotonation enthalpies (calculated, isolated molecules, 298.15 K, machine-learned potential, ±0.4 kcal/mol)

**O=C(O)CC(F)F**

ion formed: atom, deprotonation enthalpy (kcal/mol)
- O=C([O-])CC(F)F: O, 335.4
- O=C(O)[CH-]C(F)F: C, 350.7

**N#CCCN**

- N#C[CH-]CN: C, 370.2
- N#CCC[NH-]: N, 382.9